# Bird cut from calcium oxide, Ca20O20, heated, 1.5 ps at each temperature, computed

| temperature (K) | bonds left from before heating | pieces | outcome |
| --- | --- | --- | --- |
| 300 | 100% | 1 | bends but holds |
| 700 | 97% | 1 | bends but holds |
| 1100 | 84% | 1 | rearranges |
| 1600 | 75% | 1 | rearranges |
| 2200 | 63% | 1 | loses its order and draws into a ball |

Relaxed (Å):
O -4.29 1.91 -0.76
Ca -4.95 1.82 1.28
O -4.24 -2.50 -0.81
Ca -4.62 -2.44 1.22
Ca -4.08 -0.28 -1.07
O -4.63 -0.33 1.27
O -3.42 -8.48 1.64
Ca -3.25 -8.07 3.57
Ca -1.98 -7.43 0.48
O -1.85 -6.50 3.69
O -1.94 -5.19 0.28
Ca -2.02 -4.61 2.44
Ca -2.07 -2.92 -0.55
O -2.35 -2.49 1.85
O -1.93 -0.58 -0.60
Ca -2.36 -0.21 1.61
Ca -2.72 3.22 -0.10
O -2.78 2.08 2.06
O -4.13 4.01 1.64
Ca -2.98 3.82 3.63
O -2.88 4.37 5.69
O 0.15 -7.26 1.09
Ca 0.24 -6.58 3.10
Ca 0.27 -5.20 0.28
O 0.22 -4.48 2.43
O 0.32 -3.05 -0.39
Ca 0.25 -2.33 1.80
Ca -0.20 0.70 -0.70
O 0.07 0.14 1.75
O -0.59 2.71 -0.04
Ca -0.52 2.39 2.13
O -0.69 3.77 3.80
Ca -0.90 4.38 5.79
Ca 2.10 -2.05 -0.84
O 2.65 -1.86 1.33
O 2.08 0.18 -0.90
Ca 2.23 0.31 1.41
Ca 4.74 -1.55 1.35
Ca 4.08 0.84 -1.09
O 4.47 0.48 0.94


# Bird cut from gallium nitride, Ga10N10, heated, 1.5 ps at each temperature

| temperature (K) | bonds left from before heating | pieces | outcome |
| --- | --- | --- | --- |
| 300 | 100% | 1 | bends but holds |
| 700 | 96% | 1 | bends but holds |
| 1100 | 96% | 1 | bends but holds |
| 1600 | 96% | 1 | bends but holds |
| 2200 | 71% | 3 | loses a piece |

Pieces at the end of 2200 K: Ga9N8, N2 (nitrogen) and Ga


# Cup cut from potassium bromide, K28Br28, heated, 1.5 ps at each temperature

temperature (K)  bonds left from before heating  pieces  outcome
300              99%                             1       bends but holds
700              92%                             1       bends but holds
1100             80%                             1       rearranges
1600             57%                             1       loses its order and draws into a ball
2200             42%                             1       loses its order

Relaxed (Å):
Br (-3.60, -2.13, 5.28); K (-3.04, 0.91, 3.92); Br (-3.77, 1.71, 7.00); K (-5.10, 0.07, -0.33); Br (-5.87, -0.23, 2.61); K (-6.18, -0.15, 5.75); Br (-5.71, 3.02, -0.62); K (-6.72, 2.83, 2.38); Br (-7.90, 2.46, 5.27); Br (-1.81, -5.70, 2.82); K (-1.70, -4.69, 5.97); Br (-0.35, -3.33, 8.57); K (-2.01, -2.54, 2.43); Br (0.31, -2.38, 4.79); K (-1.52, -0.70, 7.21); Br (-2.22, 0.32, 0.87); K (-2.79, 3.94, 0.26); Br (-3.82, 3.94, 3.40); K (-5.60, 4.25, 6.29); Br (-2.06, 7.03, 0.45); K (-2.84, 7.05, 3.49); Br (-3.70, 6.69, 6.51); K (1.27, -4.72, 3.02); Br (1.05, -6.72, 5.54); K (2.10, -4.11, 6.86); Br (0.77, -2.92, 0.45); K (0.60, 0.20, -0.35); Br (0.49, 3.45, -0.28); K (0.91, 6.43, 0.99); Br (0.12, 6.02, 4.05); K (-1.72, 4.28, 6.10); Br (2.50, -7.01, 1.11); K (0.09, -8.13, 2.95); K (2.44, -4.87, -1.28); Br (3.43, -0.34, -1.76); K (3.76, -1.92, 1.22); Br (4.24, -3.54, 4.17); K (3.59, 2.64, -0.63); Br (2.73, 0.86, 2.06); K (2.47, -0.16, 5.04); Br (3.90, 4.88, 1.63); K (1.00, 3.30, 2.92); Br (-0.09, 1.62, 5.37); Br (5.39, -4.01, -0.60); K (5.21, -5.71, 2.02); K (6.42, -0.85, -1.23); Br (6.75, -0.90, 1.88); K (6.89, -1.74, 4.86); Br (6.93, 2.35, -0.27); K (5.48, 2.12, 2.84); Br (5.38, 0.86, 5.83); Br (9.62, -0.14, 4.93); K (8.16, 2.25, 6.21); K (6.91, 5.23, 1.04); Br (8.18, 3.82, 3.50); K (9.13, 1.15, 2.09)


# Snowman cut from lithium fluoride, Li15F15

Root-mean-square spreads of the atoms along three axes (Å): as cut 3.6 × 1.3 × 1.1, relaxed 3.1 × 1.8 × 1.1

Energy released: 8.3 eV, ±2%

As cut (Å):
F -1.96 0.01 -0.03
Li -0.01 -1.92 -1.95
F -0.03 -1.99 -0.00
Li 0.01 -1.97 1.97
F -0.00 -1.94 3.91
Li 0.00 -1.96 5.83
F -0.02 -1.94 7.82
Li 0.02 -1.96 9.78
F -0.00 -0.02 -1.98
Li 0.00 -0.00 0.01
F -0.01 0.04 1.94
Li 0.00 0.00 3.94
F 0.01 0.03 5.85
Li -0.01 0.06 7.83
F -0.01 0.01 9.78
F 0.03 1.96 0.01
Li 0.01 1.96 1.96
F 1.92 -1.96 -1.97
Li 1.97 -1.96 0.00
F 1.96 -1.91 1.98
Li 1.97 -1.97 3.93
F 1.95 -1.95 5.87
Li 1.93 -1.92 7.81
Li 1.95 0.00 -1.97
F 1.96 0.01 -0.03
Li 1.97 0.01 1.96
F 1.99 0.02 3.94
Li 1.92 0.01 5.87
F 1.95 0.01 7.83
Li 1.99 1.93 -0.03

Relaxed (Å):
F (-1.56, 1.97, 0.95); Li (0.03, -2.07, -1.01); F (0.19, -3.21, 0.36); Li (0.20, -2.43, 1.97); F (0.32, -2.46, 3.80); Li (0.49, -2.30, 5.60); F (0.62, -2.69, 7.41); Li (-0.57, -2.05, 8.49); F (-0.38, -0.34, -0.93); Li (-0.99, 0.38, 0.60); F (-0.17, -0.59, 1.92); Li (0.02, -0.55, 3.75); F (0.02, -0.43, 5.57); Li (0.18, 0.17, 7.31); F (-0.87, -0.41, 8.55); F (0.91, 3.85, 0.95); Li (-0.74, 3.44, 1.02); F (1.84, -1.80, -1.23); Li (1.97, -2.82, 0.22); F (2.21, -2.09, 1.83); Li (2.18, -1.99, 3.66); F (2.41, -1.99, 5.47); Li (2.20, -1.78, 7.25); Li (1.40, -0.10, -0.96); F (2.03, 0.86, 0.42); Li (1.73, -0.27, 1.82); F (1.89, -0.07, 3.62); Li (1.94, -0.13, 5.45); F (2.00, -0.00, 7.27); Li (1.96, 2.56, 0.76)


# Starfish cut from cubic boron nitride, B11H22N11, heated, 1.5 ps at each temperature

temperature (K),bonds left from before heating,pieces,outcome
300,96%,1,holds its shape
700,96%,1,holds its shape
1100,96%,1,holds its shape
1600,96%,1,holds its shape
2200,86%,1,bends but holds

Relaxed (Å):
N (-2.69, 0.74, 0.99); B (-1.72, -0.09, 1.93); B (-1.96, 1.88, 0.16); N (-0.69, -0.87, 0.97); N (-0.94, 1.00, -0.85); N (-0.91, 0.90, 2.76); N (-1.14, 2.66, 1.08); B (0.37, -1.60, 1.88); B (0.02, 0.13, -0.01); B (-0.03, 0.19, 3.83); B (-0.27, 2.14, -1.59); B (-0.09, 1.93, 1.86); N (0.93, -0.75, -1.06); N (0.94, -0.63, 2.92); N (0.92, 0.96, 0.88); N (0.93, 2.59, -1.09); B (1.64, -1.85, -0.35); B (2.28, -0.11, -1.59); B (1.77, 0.02, 1.76); B (1.81, 1.89, -0.04); N (1.80, -1.58, 1.02); N (2.75, 0.96, -0.90); H (-3.26, 0.13, 0.41); H (-3.36, 1.22, 1.59); H (-2.35, -0.89, 2.57); H (-2.74, 2.46, -0.56); H (-1.23, -1.59, 0.50); H (-1.53, 0.47, -1.49); H (-1.55, 1.51, 3.26); H (-0.89, 3.59, 0.77); H (0.03, -2.70, 2.21); H (0.59, 0.98, 4.49); H (-0.68, -0.58, 4.50); H (-0.85, 2.60, -2.52); H (0.65, 2.61, 2.52); H (0.43, -1.08, -1.87); H (1.58, -1.13, 3.52); H (1.34, 3.38, -1.56); H (2.02, -2.81, -0.92); H (2.79, -0.70, -2.49); H (2.89, 0.36, 1.99); H (2.47, 2.66, 0.61); H (2.45, -2.19, 1.50); H (3.65, 1.34, -1.17)


# Stool cut from gold, Au48

Root-mean-square spreads of the atoms along three axes (Å): as cut 4.2 × 4.0 × 2.7, relaxed 3.0 × 2.6 × 2.2

Energy released: 37.2 eV, error not measured